# Calculated geometry and vibrations (isolated molecules, Å, at the energy minimum)

## N[C@@H](C=O)C(=O)OCS, C4H7NO3S

Frequencies (harmonic, cm-1): 49, 56, 104, 114, 187, 200, 289, 317, 327, 352, 375, 494, 625, 718, 734, 752, 804, 840, 916, 936, 994, 1030, 1085, 1196, 1213, 1247, 1303, 1334, 1354, 1382, 1409, 1470, 1666, 1775, 1807, 2715, 2984, 2997, 3113, 3186, 3499, 3583
Zero-point energy: 3.195 eV
Entropy at 298.15 K (vibrations below 60 cm^-1 counted as 60): 418.4 J/(mol K)
Rotational constants (GHz): 2.521, 0.763, 0.684

16
C4H7NO3S
N -0.435 0.491 -2.416
C -0.752 0.602 -1.020
C -1.938 -0.264 -0.603
O -2.533 -0.957 -1.386
C 0.429 0.262 -0.133
O 1.451 -0.240 -0.518
O 0.177 0.587 1.144
C 1.212 0.232 2.072
S 1.249 -1.515 2.481
H -1.105 -0.131 -2.854
H 0.482 0.077 -2.518
H -1.045 1.624 -0.742
H -2.232 -0.194 0.455
H 0.970 0.770 2.982
H 2.172 0.549 1.680
H 1.899 -1.894 1.376

## N[C@@H](C=O)C(=O)OC[N+](=O)[O-], C4H6N2O5

Frequencies (harmonic, cm-1): 44, 50, 57, 99, 116, 169, 200, 301, 310, 348, 366, 382, 559, 570, 628, 709, 724, 754, 816, 910, 918, 935, 1022, 1108, 1122, 1193, 1204, 1250, 1300, 1318, 1372, 1387, 1410, 1417, 1477, 1642, 1668, 1782, 1840, 2990, 3004, 3127, 3209, 3499, 3582
Zero-point energy: 3.279 eV
Entropy at 298.15 K (vibrations below 60 cm^-1 counted as 60): 441.1 J/(mol K)
Rotational constants (GHz): 2.186, 0.683, 0.595

17
C4H6N2O5
N -1.679 -1.718 -1.279
C -0.660 -1.398 -0.320
C 0.761 -1.731 -0.795
O 0.960 -2.288 -1.841
C -0.699 0.054 0.074
O -1.277 0.927 -0.503
O 0.046 0.260 1.201
C 0.258 1.594 1.517
N 1.332 2.181 0.628
O 1.802 1.488 -0.251
O 1.630 3.331 0.891
H -1.265 -2.271 -2.021
H -2.028 -0.865 -1.696
H -0.776 -1.968 0.612
H 1.575 -1.466 -0.106
H -0.618 2.215 1.362
H 0.637 1.654 2.529